Relaxed molecules, computed positions (Å). Atoms in the order of the SMILES, hydrogens last

# CC(=O)N[C@H]1O[C@H]1c1cccs1

atom,x (Å),y (Å),z (Å)
C1,2.767,0.040,1.816
C2,2.602,-0.048,0.321
O3,3.544,-0.152,-0.436
N4,1.305,0.003,-0.125
C5,0.990,-0.123,-1.487
O6,0.266,-1.289,-1.899
C7,-0.402,-0.022,-1.937
C8,-1.502,0.145,-0.964
C9,-1.915,-0.741,-0.006
C10,-2.999,-0.240,0.769
C11,-3.381,1.011,0.383
S12,-2.432,1.590,-0.920
H13,3.534,0.777,2.037
H14,3.117,-0.924,2.179
H15,1.847,0.303,2.333
H16,0.548,0.034,0.537
H17,1.809,0.154,-2.133
H18,-0.590,0.362,-2.933
H19,-1.468,-1.716,0.110
H20,-3.475,-0.787,1.567
H21,-4.167,1.624,0.790

Bonds of each atom but hydrogen, with their lengths:
C1: C2 1.507, H13 1.086, H14 1.088, H15 1.088
C2: C1 1.507, O3 1.213, N4 1.372
O3: C2 1.213
N4: C2 1.372, C5 1.404, H16 1.006
C5: N4 1.404, O6 1.433, C7 1.466, H17 1.079
O6: C5 1.433, C7 1.433
C7: C5 1.466, O6 1.433, C8 1.478, H18 1.084
C8: C7 1.478, C9 1.369, S12 1.719
C9: C8 1.369, C10 1.424, H19 1.079
C10: C9 1.424, C11 1.364, H20 1.078
C11: C10 1.364, S12 1.713, H21 1.077
S12: C8 1.719, C11 1.713

# N/C=C\CBr

atom,x (Å),y (Å),z (Å)
N1,-1.318,0.849,0.438
C2,-0.677,-0.295,0.871
C3,0.502,-0.728,0.394
C4,1.248,0.018,-0.636
Br5,0.431,-0.136,-2.447
H6,-1.152,1.100,-0.524
H7,-2.288,0.919,0.688
H8,-1.171,-0.829,1.670
H9,0.914,-1.649,0.776
H10,2.261,-0.337,-0.773
H11,1.249,1.089,-0.460

Bonds of each atom but hydrogen, with their lengths:
N1: C2 1.381, H6 1.008, H7 1.004
C2: N1 1.381, C3 1.344, H8 1.081
C3: C2 1.344, C4 1.474, H9 1.079
C4: C3 1.474, Br5 1.993, H10 1.082, H11 1.085
Br5: C4 1.993

# FC(F)CO[SiH2]c1ccc(Cl)cc1

atom,x (Å),y (Å),z (Å)
F1,-3.074,0.155,2.474
C2,-1.951,-0.602,2.424
F3,-2.057,-1.414,1.335
C4,-0.752,0.298,2.265
O5,0.435,-0.451,2.297
Si6,1.101,-1.253,1.018
C7,0.859,-0.299,-0.557
C8,-0.189,-0.606,-1.433
C9,-0.397,0.125,-2.596
C10,0.458,1.177,-2.891
Cl11,0.211,2.092,-4.338
C12,1.510,1.511,-2.047
C13,1.702,0.770,-0.888
H14,-1.910,-1.235,3.309
H15,-0.739,1.003,3.094
H16,-0.867,0.852,1.330
H17,0.507,-2.592,0.859
H18,2.530,-1.355,1.354
H19,-0.859,-1.425,-1.203
H20,-1.207,-0.116,-3.269
H21,2.163,2.333,-2.301
H22,2.526,1.031,-0.236

Bonds of each atom but hydrogen, with their lengths:
F1: C2 1.355
C2: F1 1.355, F3 1.363, C4 1.508, H14 1.089
F3: C2 1.363
C4: C2 1.508, O5 1.404, H15 1.088, H16 1.093
O5: C4 1.404, Si6 1.650
Si6: O5 1.650, C7 1.857, H17 1.473, H18 1.472
C7: Si6 1.857, C8 1.400, C13 1.401
C8: C7 1.400, C9 1.389, H19 1.083
C9: C8 1.389, C10 1.387, H20 1.080
C10: C9 1.387, Cl11 1.730, C12 1.389
Cl11: C10 1.730
C12: C10 1.389, C13 1.389, H21 1.080
C13: C7 1.401, C12 1.389, H22 1.083